Bonds broken and formed (calculated, gas phase, 298.15 K, bond dissociation enthalpies in kcal/mol, ±0.6 kcal/mol)

O=C(NCc1ccccc1)c1cccc(O)c1 + BrBr → O=C(NCBr)c1cccc(O)c1 + Brc1ccccc1; broken C-C in O=C(NCc1ccccc1)c1cccc(O)c1 95.8, Br-Br in BrBr 46.0; formed C-Br in O=C(NCBr)c1cccc(O)c1 63.7, C-Br in Brc1ccccc1 82.1; ΔH 141.8 - 145.8 = -4.0 kcal/mol

O=C(O)CNC(=O)c1cccc(C(=O)O)c1 + N → NC(=O)NCC(=O)O + O=C(O)c1ccccc1; broken C-C in O=C(O)CNC(=O)c1cccc(C(=O)O)c1 101.2, N-H in N 107.2; formed C-N in NC(=O)NCC(=O)O 97.6, C-H in O=C(O)c1ccccc1 113.0; ΔH 208.4 - 210.6 = -2.2 kcal/mol

O=C(O)CNC(=O)c1cccc(CO)c1 + Cl → O=C(O)Cl + CNC(=O)c1cccc(CO)c1; broken C-C in O=C(O)CNC(=O)c1cccc(CO)c1 85.9, Cl-H in Cl 103.0; formed C-Cl in O=C(O)Cl 84.1, C-H in CNC(=O)c1cccc(CO)c1 93.3; ΔH 188.9 - 177.4 = 11.5 kcal/mol

O=C(O)CNC(=O)c1cccc(O)c1 + [H][H] → O=C(O)CNC(=O)c1ccccc1 + O; broken C-O in O=C(O)CNC(=O)c1cccc(O)c1 112.1, H-H in [H][H] 104.1; formed C-H in O=C(O)CNC(=O)c1ccccc1 112.8, O-H in O 118.6; ΔH 216.2 - 231.4 = -15.2 kcal/mol

O=C(O)c1cccc(C(=O)NCF)c1 + C → COC(=O)c1cccc(C(=O)NCF)c1 + [H][H]; broken O-H in O=C(O)c1cccc(C(=O)NCF)c1 110.3, C-H in C 104.7; formed O-C in COC(=O)c1cccc(C(=O)NCF)c1 88.6, H-H in [H][H] 104.1; ΔH 215.0 - 192.7 = 22.3 kcal/mol